Calculated tautomeric equilibria (gas phase, 298.15 K, ±0.7 kcal/mol):

tautomer A: tautomer B; ΔH (A to B) (kcal/mol); ΔG (A to B) (kcal/mol)
- O=C(NC(C(=O)O)C1CC1)c1ccccc1: O=C(O)C(N=C(O)c1ccccc1)C1CC1; 12.8; 13.9
- O=C(NC(C(=O)O)C1CC1)c1ccccc1: OC(=NC(=C(O)O)C1CC1)c1ccccc1; 31.7; 32.5
- O=C(NC(C(=O)O)C1CC1)c1ccccc1: O=C(NC(=C(O)O)C1CC1)c1ccccc1; 19.4; 19.8
- O=C(NC(C1CC1)C1CC1)c1ccccc1: OC(=NC(C1CC1)C1CC1)c1ccccc1; 13.6; 14.3
- O=C(NC(CO)C1CC1)c1ccccc1: OCC(N=C(O)c1ccccc1)C1CC1; 12.9; 13.2
- O=C(NC(CO)c1ccccc1)c1ccccc1: OCC(N=C(O)c1ccccc1)c1ccccc1; 11.4; 11.5
- O=C(NC(Cl)C(=O)O)c1ccccc1: O=C(NC(Cl)=C(O)O)c1ccccc1; 20.2; 21.2
- O=C(NC(Cl)C(=O)O)c1ccccc1: O=C(O)C(Cl)N=C(O)c1ccccc1; 12.5; 13.3
- O=C(NC(Cl)C(=O)O)c1ccccc1: OC(=NC(Cl)=C(O)O)c1ccccc1; 29.0; 29.6
- O=C(NC(Cl)C(F)(F)F)c1ccccc1: OC(=NC(Cl)C(F)(F)F)c1ccccc1; 11.7; 12.0
- O=C(NC(Cl)C1CC1)c1ccccc1: OC(=NC(Cl)C1CC1)c1ccccc1; 10.2; 10.6
- O=C(NC(Cl)CO)c1ccccc1: OCC(Cl)N=C(O)c1ccccc1; 12.1; 12.4